Calculated reaction energies (gas phase, 298.15 K, from a machine-learned potential, ±0.02 eV)

| reaction | type | ΔH (eV) |
| --- | --- | --- |
| C=CC(C)(C)CCN + hydrogen chloride, Cl -> CC(Cl)C(C)(C)CCN | addition of hydrogen chloride to the C=C bond | -0.708 |
| C=CC(C)(C)CCN + hydrogen, [H][H] -> CCC(C)(C)CCN | hydrogenation of the C=C bond | -1.277 |
| C=CC(C)(C)CCc1ccccc1 + hydrogen chloride, Cl -> CC(C)(CCCl)CCc1ccccc1 | addition of hydrogen chloride to the C=C bond | -0.576 |
| C=CC(C)(C)CCc1ccccc1 + chlorine, ClCl -> C=CC(C)(C)CC(Cl)c1ccccc1 + hydrogen chloride, Cl | chlorination of a saturated carbon | -1.279 |
| C=CC(C)(C)CCl + water, O -> C=CC(C)(C)CO + hydrogen chloride, Cl | exchange of chlorine for hydroxyl | 0.222 |
| C=CC(C)(C)CCl + hydrogen bromide, Br -> CC(C)(CCl)CCBr | addition of hydrogen bromide to the C=C bond | -0.725 |
| C=CC(C)(C)CF + hydrogen bromide, Br -> CC(C)(CF)CCBr | addition of hydrogen bromide to the C=C bond | -0.709 |
| C=CC(C)(C)CF + hydrogen chloride, Cl -> CC(Cl)C(C)(C)CF | addition of hydrogen chloride to the C=C bond | -0.718 |
| C=CC(C)(C)CN + hydrogen, [H][H] -> CCC(C)(C)CN | hydrogenation of the C=C bond | -1.253 |
| C=CC(C)(C)CN + chlorine, ClCl -> C=CC(C)(CN)CCl + hydrogen chloride, Cl | chlorination of a saturated carbon | -1.225 |
| C=CC(C)(C)CN(C)C + chlorine, ClCl -> C=CC(C)(C)C(Cl)N(C)C + hydrogen chloride, Cl | chlorination of a saturated carbon | -1.437 |
| C=CC(C)(C)CN(C)C + water, O -> CC(O)C(C)(C)CN(C)C | addition of water to the C=C bond | -0.637 |